Computed reaction thermochemistry (isolated molecules, 298.15 K, ±2 kJ/mol)

| reaction | type | ΔH (kJ/mol) |
| --- | --- | --- |
| C=Cc1cscc1F + hydrogen chloride, Cl -> Fc1cscc1CCCl | addition of hydrogen chloride to the C=C bond | -54.4 |
| C=Cc1cscc1S + chlorine, ClCl -> C=Cc1c(S)csc1Cl + hydrogen chloride, Cl | chlorination of the aromatic ring | -102.4 |